## Conformers (computed, isolated molecules, atoms numbered as in the SMILES, hydrogens last, ±0.4 kJ/mol)

### [SiH3]C/N=C\C1CCC1

conformer,shape,relative energy (kJ/mol)
1,Si1-C2-N3-C4 107°; N3-C4-C5-C6 -76°,0.0
2,Si1-C2-N3-C4 -98°; N3-C4-C5-C6 175°,0.5
3,Si1-C2-N3-C4 114°; N3-C4-C5-C6 179°,4.4

### C#C[C@@H](c1cc(C)cc(C#N)c1)[C@@H](CO)c1sncc1SCSC

conformer,shape,relative energy (kJ/mol)
1,C2-C3-C4-C5 -145°; C2-C3-C13-C14 56°; C3-C13-C14-O15 58°; C13-C14-O15-H36 172°; C3-C13-C16-S17 -67°,0.0
2,C2-C3-C4-C5 -140°; C2-C3-C13-C14 52°; C3-C13-C14-O15 -180°; C13-C14-O15-H36 176°; C3-C13-C16-S17 -66°,8.0
3,C2-C3-C4-C5 24°; C2-C3-C13-C14 -64°; C3-C13-C14-O15 -176°; C13-C14-O15-H36 -99°; C3-C13-C16-S17 91°,9.4
4,C2-C3-C4-C5 -140°; C2-C3-C13-C14 58°; C3-C13-C14-O15 174°; C13-C14-O15-H36 155°; C3-C13-C16-S17 110°,9.9
5,C2-C3-C4-C5 -137°; C2-C3-C13-C14 150°; C3-C13-C14-O15 45°; C13-C14-O15-H36 66°; C3-C13-C16-S17 97°,12.6

### c1cnc2ccc(Sc3cc4cccnc4nn3)cc2c1

conformer,shape,relative energy (kJ/mol)
1,C6-C7-S8-C9 -76°; C7-S8-C9-C10 -6°,0.0
2,C6-C7-S8-C9 -64°; C7-S8-C9-C10 166°,5.0
3,C6-C7-S8-C9 60°; C7-S8-C9-C10 -164°,5.0
4,C6-C7-S8-C9 98°; C7-S8-C9-C10 -145°,6.9
5,C6-C7-S8-C9 -111°; C7-S8-C9-C10 -176°,7.5

### CS(=O)(=O)COC(=O)OCCO

conformer,shape,relative energy (kJ/mol)
1,C1-S2-C5-O6 -60°; S2-C5-O6-C7 -84°; C5-O6-C7-O8 165°; O6-C7-O9-C10 173°; C7-O9-C10-C11 -82°; hydrogen bond O12-H···O3 1.98 Å,0.0
2,C1-S2-C5-O6 59°; S2-C5-O6-C7 87°; C5-O6-C7-O8 -171°; O6-C7-O9-C10 -175°; C7-O9-C10-C11 126°; hydrogen bond O12-H···O4 1.95 Å,5.0
3,C1-S2-C5-O6 65°; S2-C5-O6-C7 94°; C5-O6-C7-O8 13°; O6-C7-O9-C10 -176°; C7-O9-C10-C11 -69°; hydrogen bond O12-H···O8 1.98 Å,7.4
4,C1-S2-C5-O6 -108°; S2-C5-O6-C7 75°; C5-O6-C7-O8 4°; O6-C7-O9-C10 180°; C7-O9-C10-C11 179°,7.6
5,C1-S2-C5-O6 -76°; S2-C5-O6-C7 93°; C5-O6-C7-O8 -3°; O6-C7-O9-C10 -179°; C7-O9-C10-C11 89°; hydrogen bond O12-H···O8 2.29 Å,10.4

### C=C[C@@H](O)/C=C/C(F)(F)F

conformer,shape,relative energy (kJ/mol)
1,C1-C2-C3-O4 121°; C2-C3-O4-H15 -54°; C2-C3-C5-C6 -117°; C5-C6-C7-F8 121°,0.0
2,C1-C2-C3-O4 -8°; C2-C3-O4-H15 -57°; C2-C3-C5-C6 -123°; C5-C6-C7-F8 3°,3.5
3,C1-C2-C3-O4 -114°; C2-C3-O4-H15 46°; C2-C3-C5-C6 -125°; C5-C6-C7-F8 0°,3.8
4,C1-C2-C3-O4 7°; C2-C3-O4-H15 54°; C2-C3-C5-C6 -132°; C5-C6-C7-F8 1°,4.1
5,C1-C2-C3-O4 -4°; C2-C3-O4-H15 178°; C2-C3-C5-C6 117°; C5-C6-C7-F8 121°,5.1

### C=C[C@@H](O)/C=C\C(F)(F)F

conformer,shape,relative energy (kJ/mol)
1,C1-C2-C3-O4 -3°; C2-C3-O4-H15 -173°; C2-C3-C5-C6 110°; C5-C6-C7-F8 -176°,0.0
2,C1-C2-C3-O4 -10°; C2-C3-O4-H15 -60°; C2-C3-C5-C6 92°; C5-C6-C7-F8 -150°,0.8
3,C1-C2-C3-O4 121°; C2-C3-O4-H15 -56°; C2-C3-C5-C6 89°; C5-C6-C7-F8 119°,2.1
4,C1-C2-C3-O4 128°; C2-C3-O4-H15 -179°; C2-C3-C5-C6 133°; C5-C6-C7-F8 173°,2.3
5,C1-C2-C3-O4 3°; C2-C3-O4-H15 54°; C2-C3-C5-C6 96°; C5-C6-C7-F8 -155°,4.8